Geometry, calculated (isolated molecules, Å, at the energy minimum):

**NC[C@H]1[C@@H]2O[C@H](O)C[C@H]2[C@H]1Sc1cc(CCO)c(C=O)cn1, C15H20N2O4S**

42
NC[C@H]1[C@@H]2O[C@H](O)C[C@H]2[C@H]1Sc1cc(CCO)c(C=O)cn1 C15H20N2O4S
N 2.62 3.03 3.92
C 2.65 2.31 2.65
C 1.44 1.41 2.58
C 0.06 2.04 2.28
O -1.04 2.47 3.06
C -2.19 1.97 2.33
O -2.90 1.08 3.14
C -1.70 1.17 1.08
C -0.36 0.76 1.65
C 1.14 0.53 1.29
S 1.75 1.30 -0.22
C 1.03 0.29 -1.45
C 0.19 -0.80 -1.19
C -0.34 -1.53 -2.25
C -1.22 -2.71 -1.97
C -0.45 -4.02 -2.10
O -1.31 -5.14 -2.05
C 0.01 -1.13 -3.55
C -0.45 -1.78 -4.79
O -1.12 -2.78 -4.86
C 0.85 -0.03 -3.69
N 1.37 0.68 -2.69
H 3.40 3.66 3.99
H 1.78 3.59 3.97
H 3.56 1.71 2.61
H 2.67 2.97 1.77
H 1.41 0.75 3.45
H 0.25 2.79 1.49
H -2.80 2.84 2.08
H -3.05 1.52 3.99
H -2.42 0.38 0.86
H -1.59 1.83 0.22
H -0.55 0.06 2.47
H 1.49 -0.50 1.34
H -0.08 -1.07 -0.18
H -1.63 -2.64 -0.96
H -2.05 -2.73 -2.68
H 0.13 -4.02 -3.02
H 0.24 -4.13 -1.26
H -1.80 -5.16 -2.88
H -0.13 -1.26 -5.71
H 1.13 0.30 -4.69

Rotational constants (GHz): 0.420, 0.132, 0.116

**CC[C@H]1CC[C@H](/N=N/c2ncc(C(C)=O)cc2S)N1C, C14H20N4OS**

40
CC[C@H]1CC[C@H](/N=N/c2ncc(C(C)=O)cc2S)N1C C14H20N4OS
C -3.88 3.12 1.44
C -3.32 2.76 0.06
C -2.63 1.41 0.06
C -3.55 0.24 0.41
C -2.97 -0.96 -0.35
C -1.86 -0.38 -1.23
N -0.58 -0.61 -0.54
N 0.22 -1.26 -1.23
C 1.50 -1.43 -0.61
N 2.04 -0.39 0.02
C 3.25 -0.54 0.55
C 3.96 -1.74 0.49
C 5.32 -1.90 1.10
C 5.92 -0.74 1.84
O 5.90 -2.96 1.01
C 3.40 -2.81 -0.19
C 2.14 -2.67 -0.77
S 1.43 -4.03 -1.62
N -2.15 1.03 -1.27
C -1.08 1.85 -1.82
H -4.64 2.41 1.75
H -3.09 3.11 2.19
H -4.33 4.11 1.43
H -2.62 3.54 -0.25
H -4.12 2.74 -0.68
H -1.79 1.44 0.77
H -3.60 0.07 1.49
H -4.56 0.46 0.06
H -2.56 -1.72 0.32
H -3.72 -1.44 -0.98
H -1.80 -0.80 -2.23
H 3.65 0.33 1.05
H 6.05 0.11 1.16
H 5.27 -0.42 2.65
H 6.89 -1.03 2.23
H 3.95 -3.74 -0.26
H 0.39 -3.34 -2.10
H -0.75 1.41 -2.76
H -0.22 1.93 -1.15
H -1.46 2.85 -2.03

Rotational constants (GHz): 0.556, 0.136, 0.117

**CC[C@H]1CC[C@@H](/N=N/c2ncc(C(C)=O)cc2S)N1C, C14H20N4OS**

40
CC[C@H]1CC[C@@H](/N=N/c2ncc(C(C)=O)cc2S)N1C C14H20N4OS
C 0.53 0.76 5.59
C 0.93 0.88 4.13
C 0.80 -0.43 3.38
C -0.63 -0.94 3.28
C -0.56 -1.93 2.11
C 0.53 -1.34 1.20
N -0.09 -0.69 0.03
N 0.50 -0.98 -1.02
C -0.06 -0.37 -2.18
N -1.38 -0.29 -2.28
C -1.89 0.25 -3.39
C -1.11 0.72 -4.44
C -1.69 1.32 -5.67
C -3.19 1.44 -5.78
O -0.97 1.71 -6.56
C 0.27 0.61 -4.33
C 0.82 0.04 -3.19
S 2.57 -0.09 -3.06
N 1.17 -0.30 1.97
C 2.58 -0.15 1.70
H 0.68 1.70 6.12
H -0.53 0.50 5.69
H 1.11 -0.01 6.10
H 1.97 1.23 4.08
H 0.32 1.63 3.62
H 1.42 -1.19 3.88
H -1.29 -0.11 3.03
H -0.98 -1.41 4.20
H -1.50 -2.04 1.58
H -0.24 -2.91 2.46
H 1.24 -2.10 0.84
H -2.97 0.29 -3.43
H -3.59 2.04 -4.97
H -3.65 0.45 -5.72
H -3.44 1.89 -6.73
H 0.89 0.96 -5.15
H 2.55 -0.85 -1.96
H 3.17 -1.02 2.03
H 2.97 0.74 2.19
H 2.73 -0.02 0.62

Rotational constants (GHz): 0.648, 0.124, 0.113

**NC(=O)COc1cccc(C(F)(F)F)c1, C9H8F3NO2**

23
NC(=O)COc1cccc(C(F)(F)F)c1 C9H8F3NO2
N -2.53 0.28 1.97
C -3.04 0.67 0.78
O -3.76 1.62 0.62
C -2.67 -0.24 -0.39
O -1.48 -0.98 -0.19
C -0.30 -0.31 -0.33
C -0.20 1.07 -0.51
C 1.07 1.64 -0.62
C 2.22 0.87 -0.54
C 2.09 -0.50 -0.35
C 3.31 -1.37 -0.30
F 3.57 -1.92 -1.50
F 4.40 -0.69 0.06
F 3.17 -2.38 0.57
C 0.84 -1.10 -0.24
H -1.89 -0.49 2.03
H -2.72 0.84 2.78
H -2.62 0.37 -1.29
H -3.47 -0.97 -0.51
H -1.07 1.70 -0.57
H 1.14 2.71 -0.77
H 3.19 1.32 -0.62
H 0.74 -2.16 -0.09

Rotational constants (GHz): 1.525, 0.272, 0.256